**Electron affinities of radicals, computed (gas phase, 298.15 K, ±0.6 kcal/mol)**

radical,anion,electron affinity (kcal/mol)
[NH]Cc1ccc2ccc(C=O)nc2c1,[NH-]Cc1ccc2ccc(C=O)nc2c1,35.5
[NH]Cc1ccc2ccc(CO)nc2c1,[NH-]Cc1ccc2ccc(CO)nc2c1,33.0
NCc1ccc2ccc(C[O])nc2c1,NCc1ccc2ccc(C[O-])nc2c1,53.4